Reaction enthalpies from bond strengths, computed (gas phase, 298.15 K, bond dissociation enthalpies in kJ/mol, from a machine-learned potential, ±2 kJ/mol):

Cc1ccc(C(C)(C)C)o1 + Br (hydrogen bromide) → CC(C)(C)c1ccc(Br)o1 + C (methane); broken C-C in Cc1ccc(C(C)(C)C)o1 470.9, Br-H in Br (hydrogen bromide) 364.7; formed C-Br in CC(C)(C)c1ccc(Br)o1 360.4, C-H in C (methane) 438.0; ΔH 835.6 - 798.4 = 37.2 kJ/mol